**Bonds broken and formed, computed (isolated molecules, 298.15 K, bond dissociation enthalpies in kcal/mol, ±0.4 kcal/mol)**

Nc1ccoc1 + hydrogen chloride, Cl → Nc1cocc1Cl + hydrogen, [H][H]: ΔH 17.1 kcal/mol
  broken: C-H in Nc1ccoc1 120.1, Cl-H in hydrogen chloride, Cl 103.0
  formed: C-Cl in Nc1cocc1Cl 101.9, H-H in hydrogen, [H][H] 104.1